**Geometry, calculated (gas phase, Å, at the energy minimum)**

15
C5H3N3O4
H -2.8363 -0.9680 -0.2314
C -1.0137 0.4147 -0.3022
H -0.1716 2.3583 -0.6958
C 0.0204 1.3449 -0.3761
N 2.8238 -0.6312 0.6899
C -2.4193 0.8024 -0.6682
C 0.4294 -1.1887 0.4138
N -0.8149 -0.8433 0.0899
O -3.3099 -0.1807 -0.5444
O -2.6997 1.9070 -1.0393
O 2.9658 -1.7917 1.0547
H 0.6253 -2.1985 0.7356
C 1.4387 -0.2381 0.3282
N 1.2674 1.0072 -0.0545
O 3.6946 0.2058 0.5998
SMILES: O=C(O)c1cnc([N+](=O)[O-])cn1

33
C14H18S
C 0.3783 2.3230 -0.7836
C 1.3340 -1.2883 2.2265
H 0.4663 -2.0591 -0.2472
C -3.2505 -0.7422 1.8289
C 0.8923 -1.0522 -0.2099
H 1.9715 -1.1669 -0.3442
C 0.3280 -0.2281 -1.3724
C 0.9895 1.1303 -1.4666
H -1.5224 -1.2516 -3.1419
S -1.9226 -1.6338 1.2137
C -0.8260 -0.3315 1.4902
C -2.8723 0.5055 2.2294
H 2.7081 0.1600 2.8979
H -0.7449 -0.0777 -1.2125
C -1.4814 0.7370 2.0357
H -3.5571 1.2309 2.6406
H 0.9753 -2.3070 2.3378
C 0.5082 -0.9804 -2.6577
H -0.9786 1.6587 2.2900
C 0.3340 2.2042 -2.2824
H 1.0586 0.5532 1.2161
H 1.5347 -1.1650 -2.9627
H -0.6147 1.9582 -2.7374
H -4.2324 -1.1830 1.8539
H -0.3042 -1.9573 -4.3406
H -0.5435 2.1622 -0.2440
H 1.0389 3.0611 -0.3530
C 0.6414 -0.4558 1.1823
C 2.3375 -0.8531 2.9856
H 2.8107 -1.4951 3.7143
C -0.4903 -1.4196 -3.4221
H 0.9610 2.8619 -2.8641
H 2.0730 1.1017 -1.5006
SMILES: C=C[C@@H](C[C@H](C=C)C1CC1)c1cccs1

33
C14H18S
C -0.4358 0.8805 -3.4349
H -2.7448 -1.7136 -0.8378
H -1.0754 -1.0116 1.6673
C -0.7848 -0.4287 0.7887
C -1.8473 -3.5631 -0.4329
C 2.7409 -0.6793 0.9818
H -1.6080 0.2587 0.5767
C 1.0069 2.6904 2.1716
H 1.3629 0.3833 -4.6020
S 1.0867 -0.9823 -2.5976
C 0.7172 0.2226 -3.7558
H 1.2098 3.1403 3.1311
H -0.2279 1.0984 3.0714
H 1.3891 -1.0143 2.5430
C -0.6072 -1.3866 -0.3974
C 0.1526 1.4606 2.1236
H -2.7553 -4.1337 -0.5637
H 1.8180 2.7484 1.4600
H 2.9531 -0.1856 0.0419
H -1.9334 0.7892 -1.8084
C -1.8314 -2.2398 -0.5787
C -1.0204 0.3967 -2.2322
C -0.3055 -0.6214 -1.6598
H 0.8091 0.8799 0.1934
H -1.1425 3.2717 2.2371
H -0.5220 2.8830 0.5687
C -0.3996 2.7691 1.6368
H 3.5056 -1.3247 1.3901
C 0.4712 0.3854 1.1103
H -0.9462 -4.1082 -0.1831
H -0.8506 1.6786 -4.0311
C 1.5771 -0.4984 1.6048
H 0.2379 -2.0453 -0.1828
SMILES: C=C[C@H](C[C@H](C=C)C1CC1)c1cccs1

24
C10H9F3OS
H -0.3691 1.4712 0.9654
O 1.5483 0.4210 2.1976
F -2.6498 1.9401 -3.1964
C -0.7240 0.8772 -2.3500
C 0.8596 0.1551 -0.1847
H -1.7872 2.1216 -0.9673
C -0.5789 -1.5763 4.0337
H -1.5840 -1.9172 4.2674
H 2.7656 -0.4259 0.6874
C -0.9762 1.4212 -1.0977
H 1.9124 -1.6025 2.6804
C 1.7274 -0.2513 0.9516
C 1.2228 -0.9709 2.1299
C 0.3219 -0.0235 -2.5306
C -1.5432 1.2767 -3.5401
H 0.5151 -0.4394 -3.5092
S -0.4676 -1.4718 2.2358
F -0.8510 2.0707 -4.3711
H 1.9317 -1.0718 -1.5863
H 0.1382 -2.2959 4.4225
C -0.1844 1.0583 -0.0145
H -0.4173 -0.6008 4.4841
C 1.1129 -0.3777 -1.4490
F -1.9230 0.2120 -4.2589
SMILES: CS[C@@H]1O[C@@H]1c1ccc(C(F)(F)F)cc1